## Geometry (computed, isolated molecules, Å, at the energy minimum)

24
C9H6ClF2N5O
N 1.115 0.467 0.080
N -0.592 -1.869 0.747
C 2.096 0.840 0.869
N 1.033 -3.187 0.803
C 2.078 1.961 1.695
H 1.710 -3.831 1.176
O -0.396 -1.377 -1.577
C -2.434 -0.573 -2.385
Cl 3.508 -0.167 0.868
F -3.165 -1.603 -1.893
N 0.095 -2.650 1.548
H -2.118 -0.840 -3.394
C 0.932 2.739 1.671
H -1.031 2.952 0.808
N 1.031 -2.814 -0.470
C -1.106 0.817 -0.794
C -0.123 2.368 0.848
H -1.920 1.522 -0.887
C -0.000 1.218 0.071
C -1.262 -0.314 -1.485
H 2.926 2.197 2.318
H 0.862 3.623 2.289
C 0.004 -1.986 -0.453
F -3.243 0.507 -2.454
SMILES: FC(F)/C(=C/c1cccc(Cl)n1)Oc1nn[nH]n1

34
C12H18N4
H 1.382 -1.850 -0.386
H -0.837 -0.203 -2.410
C 0.384 -1.302 2.152
H -2.422 3.187 -1.104
C -0.508 -0.465 1.336
H 0.307 1.844 -1.436
H -3.076 0.415 -3.271
H -1.178 1.943 -3.586
H -2.219 -0.914 -1.556
C 1.557 -1.926 1.734
C -0.607 2.048 -0.871
H -0.313 2.564 0.045
C 0.010 -1.508 3.487
H 3.406 -0.477 -0.788
N -0.273 -0.137 0.130
N -2.671 0.898 -2.483
H 2.820 -2.682 0.220
H -2.128 0.884 0.117
H -1.415 -0.125 1.851
C -1.253 0.710 -0.524
C -2.035 2.135 -2.922
H -1.053 3.822 -2.015
C -1.726 0.026 -1.802
H -2.765 2.720 -3.480
C -1.554 2.905 -1.703
H -0.896 -1.054 3.869
C 2.207 -2.680 2.718
C 2.165 -1.822 0.368
H 3.780 -0.488 0.937
N 0.682 -2.233 4.370
H 3.122 -3.204 2.471
C 2.971 -0.532 0.209
N 1.805 -2.833 3.974
H 2.329 0.335 0.348
SMILES: CCc1cnncc1/C=N/[C@H]1CCCNC1

39
C12H21NO4S
H 0.757 -1.989 -1.468
H -0.611 -4.369 0.769
O -0.798 1.962 -2.929
C -0.462 3.277 -3.377
C 0.827 -2.856 1.254
H 0.011 3.838 -2.574
C 0.684 0.044 2.244
C 1.049 -0.942 -1.546
H 0.219 3.229 -4.223
O 1.388 1.630 -2.569
H -1.077 -0.303 3.526
H 1.855 0.603 -0.272
S -1.626 -0.241 -1.050
H 1.468 -3.041 0.386
H -2.003 2.461 -0.570
H -0.765 1.392 3.170
H 0.719 -4.931 1.792
N -1.667 0.307 1.599
C 1.532 -0.432 -0.187
H -0.571 -3.933 2.479
H 1.478 -2.571 2.087
C -1.275 2.671 0.214
H 1.864 -0.867 -2.264
C 0.250 1.234 -2.527
H 1.184 -0.686 2.878
H 2.397 -1.014 0.135
C 0.042 -4.100 1.596
C -0.147 -0.174 -2.109
C -0.739 0.386 2.756
H -2.114 -0.601 1.601
H -1.790 2.768 1.168
H -0.736 3.586 -0.016
O -0.107 -1.832 0.970
H -1.401 3.736 -3.664
C 0.425 -0.513 0.844
H 1.306 0.934 2.187
H -0.485 -0.664 -3.026
O -0.287 1.649 0.269
C -0.795 0.350 0.449
SMILES: CCO[C@]12CCN[C@]1(OC)S[C@@H](C(=O)OC)CC2